## Computed molecules in contact (isolated molecules, best geometry found, against the relaxed molecules far apart, ±0.1 kcal/mol)

pair	binding energy (kcal/mol)
CC(N)=O (acetamide) with O=c1cccc[nH]1 (2-pyridone)	18.1
O=C[O-] (formate) with c1ccsc1 (thiophene)	12.1

21
CC(N)=O and O=c1cccc[nH]1, binding energy 18.1 kcal/mol
C 3.678 -1.668 -0.171
C 2.394 -0.881 -0.134
N 2.489 0.450 -0.237
O 1.314 -1.464 -0.012
H 3.763 -2.233 0.754
H 3.623 -2.379 -0.991
H 4.558 -1.041 -0.293
H 3.386 0.883 -0.332
H 1.641 1.026 -0.215
O 0.065 1.888 -0.154
C -1.026 1.317 -0.020
C -2.300 1.986 0.039
C -3.457 1.284 0.190
C -3.445 -0.131 0.293
C -2.241 -0.759 0.236
N -1.090 -0.056 0.085
H -2.286 3.062 -0.040
H -4.400 1.812 0.233
H -4.352 -0.699 0.415
H -2.123 -1.830 0.306
H -0.193 -0.565 0.046

13
O=C[O-] and c1ccsc1, binding energy 12.1 kcal/mol
O -1.408 -1.801 1.992
C -0.370 -2.504 1.945
O 0.654 -2.355 1.245
H -0.364 -3.390 2.632
C 0.950 1.348 -1.447
C 0.615 0.292 -0.552
C -0.621 0.447 0.010
S -1.375 1.880 -0.554
C -0.040 2.287 -1.550
H 1.881 1.411 -1.992
H 1.222 -0.565 -0.299
H -1.092 -0.230 0.722
H -0.051 3.181 -2.151